**Conformers, computed (isolated molecules, atoms numbered as in the SMILES, hydrogens last, ±0.4 kJ/mol)**

CCO[C@H]1CC[C@H](C(C)=O)[C@@H]2C[C@H](Cl)CS[C@H]21:

| conformer | shape | energy above the lowest (kJ/mol) |
| --- | --- | --- |
| 1 | C1-C2-O3-C4 -180°; C2-O3-C4-C5 83°; C6-C7-C8-C9 160° | 0.00 |
| 2 | C1-C2-O3-C4 83°; C2-O3-C4-C5 89°; C6-C7-C8-C9 160° | 3.59 |
| 3 | C1-C2-O3-C4 -75°; C2-O3-C4-C5 118°; C6-C7-C8-C9 160° | 6.11 |

CO[C@H]1CO[C@H](OC(C)=O)C1:

| conformer | shape | energy above the lowest (kJ/mol) |
| --- | --- | --- |
| 1 | C1-O2-C3-C4 174°; O5-C6-O7-C8 83°; C6-O7-C8-C9 -174° | 0.00 |
| 2 | C1-O2-C3-C4 174°; O5-C6-O7-C8 162°; C6-O7-C8-C9 -177° | 0.07 |
| 3 | C1-O2-C3-C4 77°; O5-C6-O7-C8 83°; C6-O7-C8-C9 -176° | 0.12 |
| 4 | C1-O2-C3-C4 78°; O5-C6-O7-C8 162°; C6-O7-C8-C9 -178° | 0.60 |
| 5 | C1-O2-C3-C4 78°; O5-C6-O7-C8 163°; C6-O7-C8-C9 -175° | 0.67 |